Calculated conformers (gas phase, atoms numbered as in the SMILES, hydrogens last, machine-learned potential, ±0.4 kJ/mol)

NN[C@@H]1OCN[C@](F)(OC(=O)c2cncnc2S(N)(=O)=O)[C@@]1(F)Br

conformer: shape | relative energy (kJ/mol)
- 1: H25-N1-N2-C3 -157°; N1-N2-C3-O4 -69°; N6-C7-O9-C10 51°; C7-O9-C10-O11 -3°; O9-C10-C12-C13 112°; N2 on C3 equatorial; F8 on C7 axial; O9 on C7 equatorial; F23 on C22 axial; Br24 on C22 equatorial; hydrogen bond N6-H···O11 2.06 Å | 0.0
- 2: H25-N1-N2-C3 33°; N1-N2-C3-O4 -60°; N6-C7-O9-C10 52°; C7-O9-C10-O11 4°; O9-C10-C12-C13 -131°; N2 on C3 equatorial; F8 on C7 axial; O9 on C7 equatorial; F23 on C22 axial; Br24 on C22 equatorial; hydrogen bond N6-H···O11 2.10 Å | 3.9
- 3: H25-N1-N2-C3 159°; N1-N2-C3-O4 56°; N6-C7-O9-C10 57°; C7-O9-C10-O11 -1°; O9-C10-C12-C13 -124°; N2 on C3 equatorial; F8 on C7 axial; O9 on C7 equatorial; F23 on C22 axial; Br24 on C22 equatorial; hydrogen bond N6-H···O11 2.15 Å | 11.8
- 4: H25-N1-N2-C3 32°; N1-N2-C3-O4 -54°; N6-C7-O9-C10 57°; C7-O9-C10-O11 1°; O9-C10-C12-C13 -32°; hydrogen bond N19-H···O11 2.19 Å | 12.5
- 5: H25-N1-N2-C3 -144°; N1-N2-C3-O4 -152°; N6-C7-O9-C10 52°; C7-O9-C10-O11 8°; O9-C10-C12-C13 -44°; N2 on C3 axial; F8 on C7 equatorial; O9 on C7 axial; F23 on C22 equatorial; Br24 on C22 axial; hydrogen bond N6-H···O11 2.24 Å; hydrogen bond N19-H···O11 2.20 Å | 27.2

CO/C(C)=N/CS(C)(=O)=O

- 1: C1-O2-C3-C4 179°; C3-N5-C6-S7 -95°; N5-C6-S7-C8 -57° | 0.0
- 2: C1-O2-C3-C4 -178°; C3-N5-C6-S7 94°; N5-C6-S7-C8 180° | 13.8
- 3: C1-O2-C3-C4 -176°; C3-N5-C6-S7 88°; N5-C6-S7-C8 180° | 14.4